## Calculated enthalpies of homolysis (gas phase, 298.15 K, some bonds left out, from a machine-learned potential, ±1.9 kJ/mol)

### C=CNC(C=C)C(N)=O

| bond | radicals formed | enthalpy of homolysis (kJ/mol) |
| --- | --- | --- |
| C-N | C=C[NH] + C=C[CH]C(N)=O | 235 |
| C-C | C=C[CH]NC=C + N[C]=O | 279 |
| C-H | C=CN[C](C=C)C(N)=O + [H] | 321 |
| C-C | C=CN[CH]C(N)=O + [CH]=C | 342 |
| N-H | C=C[N]C(C=C)C(N)=O + [H] | 360 |
| C-N | [CH]=C + C=CC([NH])C(N)=O | 423 |
| C-N | C=CNC([C]=O)C=C + [NH2] | 425 |
| C-H | C=[C]NC(C=C)C(N)=O + [H] | 454 |
| C-H | C=[C]C(NC=C)C(N)=O + [H] | 461 |
| C-H | [CH]=CC(NC=C)C(N)=O + [H] | 468 |
| N-H | C=CNC(C=C)C([NH])=O + [H] | 477 |
| C-H | [CH]=CNC(C=C)C(N)=O + [H] | 477 |

### COCC=C=O

| bond | radicals formed | enthalpy of homolysis (kJ/mol) |
| --- | --- | --- |
| C-O | C[O] + [CH2]C=C=O | 314 |
| C-O | [CH3] + [O]CC=C=O | 355 |
| C-H | CO[CH]C=C=O + [H] | 369 |
| C-C | [CH2]OC + [CH]=C=O | 375 |
| C-H | [CH2]OCC=C=O + [H] | 404 |
| C-H | COC[C]=C=O + [H] | 428 |

### C=CC(=O)CC(C)C

| bond | radicals formed | enthalpy of homolysis (kJ/mol) |
| --- | --- | --- |
| C-C | [CH2]C(=O)C=C + C[CH]C | 346 |
| C-C | C=C[C]=O + [CH2]C(C)C | 351 |
| C-C | C=CC(=O)C[CH]C + [CH3] | 370 |
| C-H | C=CC(=O)[CH]C(C)C + [H] | 383 |
| C-C | [CH]=C + CC(C)C[C]=O | 397 |
| C-H | C=CC(=O)C[C](C)C + [H] | 405 |
| C-H | [CH2]C(C)CC(=O)C=C + [H] | 426 |
| C-H | C=[C]C(=O)CC(C)C + [H] | 453 |
| C-H | [CH]=CC(=O)CC(C)C + [H] | 462 |

### CC=CC(=O)N=[N+]=[N-]

| bond | radicals formed | enthalpy of homolysis (kJ/mol) |
| --- | --- | --- |
| C-N | CC=C[C]=O + [N]=[N+]=[N-] | 326 |
| C-H | [CH2]C=CC(=O)N=[N+]=[N-] + [H] | 357 |
| C-C | [CH]=CC + [N-]=[N+]=N[C]=O | 433 |
| C-C | [CH3] + [CH]=CC(=O)N=[N+]=[N-] | 435 |
| C-H | C[C]=CC(=O)N=[N+]=[N-] + [H] | 454 |
| C-H | CC=[C]C(=O)N=[N+]=[N-] + [H] | 474 |

### CN=NC[Si](C)(C)C

| bond | radicals formed | enthalpy of homolysis (kJ/mol) |
| --- | --- | --- |
| C-N | CN=[N] + [CH2][Si](C)(C)C | 217 |
| C-N | [CH3] + C[Si](C)(C)CN=[N] | 223 |
| C-Si | [CH2]N=NC + C[Si](C)C | 330 |
| C-H | [CH2]N=NC[Si](C)(C)C + [H] | 365 |
| C-H | CN=N[CH][Si](C)(C)C + [H] | 369 |
| C-Si | CN=NC[Si](C)C + [CH3] | 388 |
| C-H | [CH2][Si](C)(C)CN=NC + [H] | 424 |

### O=CC1CCN(Br)C1

| bond | radicals formed | enthalpy of homolysis (kJ/mol) |
| --- | --- | --- |
| Br-N | O=CC1CC[N]C1 + [Br] | 187 |
| C-C | [CH]=O + BrN1C[CH]CC1 | 337 |
| C-H | O=C[C]1CCN(Br)C1 + [H] | 365 |
| C-H | O=[C]C1CCN(Br)C1 + [H] | 374 |
| C-H | O=CC1[CH]CN(Br)C1 + [H] | 412 |

### CSC=CCN(C)C

| bond | radicals formed | enthalpy of homolysis (kJ/mol) |
| --- | --- | --- |
| C-N | [CH2]C=CSC + C[N]C | 260 |
| C-S | [CH3] + CN(C)CC=C[S] | 280 |
| C-H | CSC=C[CH]N(C)C + [H] | 326 |
| C-N | C[N]CC=CSC + [CH3] | 331 |
| C-S | C[S] + [CH]=CCN(C)C | 358 |
| C-H | [CH2]N(C)CC=CSC + [H] | 388 |
| C-C | [CH]=CSC + [CH2]N(C)C | 391 |
| C-H | [CH2]SC=CCN(C)C + [H] | 393 |
| C-H | CS[C]=CCN(C)C + [H] | 432 |
| C-H | CSC=[C]CN(C)C + [H] | 454 |

### CN(C)N1C=CCC1

| bond | radicals formed | enthalpy of homolysis (kJ/mol) |
| --- | --- | --- |
| N-N | C[N]C + C1=C[N]CC1 | 176 |
| C-N | [CH3] + C[N]N1C=CCC1 | 254 |
| C-H | CN(C)N1C=C[CH]C1 + [H] | 341 |
| C-H | CN(C)N1[CH]CC=C1 + [H] | 377 |
| C-H | [CH2]N(C)N1C=CCC1 + [H] | 390 |
| C-H | CN(C)N1[C]=CCC1 + [H] | 470 |
| C-H | CN(C)N1C=[C]CC1 + [H] | 484 |